## Electron affinities of radicals (calculated, isolated molecules, 298.15 K, from a machine-learned potential, ±0.02 eV)

| radical | anion | electron affinity (eV) |
| --- | --- | --- |
| [CH2]C(=O)Nc1cncc(Br)c1 | [CH2-]C(=O)Nc1cncc(Br)c1 | 2.308 |
| [CH2]S(=O)(=O)c1cncc(C=C)c1 | C=Cc1cncc(S([CH2-])(=O)=O)c1 | 2.618 |
| C=Cc1cncc([S])c1 | C=Cc1cncc([S-])c1 | 2.682 |
| CC(=O)[N]c1cncc(Br)c1 | CC(=O)[N-]c1cncc(Br)c1 | 3.212 |